## Calculated tautomeric equilibria (gas phase, 298.15 K, machine-learned potential, ±1.7 kJ/mol)

tautomer A: tautomer B | ΔH (A to B) (kJ/mol) | ΔG (A to B) (kJ/mol) | B at equilibrium (%)
- O=C(CF)Oc1ccccc1: OC(=CF)Oc1ccccc1 | 99 | 101 | <1
- O=C(O)C1CC(F)CO1: OC(O)=C1CC(F)CO1 | 103 | 99 | <1
- O=C(O)COC(=O)CCl: OC(O)=COC(O)=CCl | 197 | 196 | <1
- O=C(O)COC(=O)CCl: O=C(O)COC(O)=CCl | 103 | 105 | <1
- O=C(O)COC(=O)CCl: O=C(CCl)OC=C(O)O | 106 | 107 | <1